**Heats of reaction (calculated, gas phase, 298.15 K, ±0.7 kcal/mol)**

{"reaction": "C#Cc1c[nH]c(C(C)=O)n1 + hydroxylamine (NO) ⇌ C#Cc1c[nH]c(C(C)=NO)n1 + water (O)", "type": "oxime formation", "delta_h_kcal_per_mol": -10.9, "delta_g_kcal_per_mol": -8.6}
{"reaction": "C#Cc1c[nH]c(C(C)=O)n1 + methane (C) ⇌ C#Cc1c[nH]c(C=O)n1 + ethane (CC)", "type": "exchange of groups with methane", "delta_h_kcal_per_mol": 11.2, "delta_g_kcal_per_mol": 11.0}
{"reaction": "C#Cc1c[nH]c(C(C)=O)n1 + hydrogen ([H][H]) ⇌ C=Cc1c[nH]c(C(C)=O)n1", "type": "hydrogenation of the C#C bond to C=C", "delta_h_kcal_per_mol": -43.4, "delta_g_kcal_per_mol": -34.5}
{"reaction": "C#Cc1c[nH]c(C(C)=O)n1 + chlorine (ClCl) ⇌ C#Cc1nc(C(C)=O)[nH]c1Cl + hydrogen chloride (Cl)", "type": "chlorination of the aromatic ring", "delta_h_kcal_per_mol": -25.4, "delta_g_kcal_per_mol": -25.0}
{"reaction": "C#Cc1c[nH]c(C(C)=O)n1 + hydrogen cyanide (C#N) ⇌ C#Cc1c[nH]c(C(C)(O)C#N)n1", "type": "addition of hydrogen cyanide to the carbonyl group", "delta_h_kcal_per_mol": -5.1, "delta_g_kcal_per_mol": 6.7}
{"reaction": "C#Cc1c[nH]c(C(C)=O)n1 + nitric acid (O[N+](=O)[O-]) ⇌ C#Cc1nc(C(C)=O)[nH]c1[N+](=O)[O-] + water (O)", "type": "nitration of the aromatic ring with nitric acid", "delta_h_kcal_per_mol": -23.7, "delta_g_kcal_per_mol": -22.3}
{"reaction": "C#Cc1c[nH]c(C(C)=O)n1 + methanol (CO) ⇌ C#Cc1c[nH]c(C(C)(O)OC)n1", "type": "addition of methanol to the carbonyl group", "delta_h_kcal_per_mol": -6.3, "delta_g_kcal_per_mol": 7.3}
{"reaction": "C#Cc1c[nH]c(C(C)=O)n1 + water (O) ⇌ C#Cc1c[nH]c(C(C)(O)O)n1", "type": "hydration of the carbonyl group", "delta_h_kcal_per_mol": -1.7, "delta_g_kcal_per_mol": 10.4}